Conformers of O=C(Nc1cccnc1)Nc1ncn[nH]1 (computed, isolated molecules, atoms numbered as in the SMILES, hydrogens last, from a machine-learned potential, ±0.4 kJ/mol)

conformer	shape	relative energy (kJ/mol)
1	O1-C2-N3-C4 0°; C2-N3-C4-C5 1°; O1-C2-N10-C11 180°; C2-N10-C11-N12 0°; hydrogen bond N3-H···N12 1.90 Å	0.0
2	O1-C2-N3-C4 0°; C2-N3-C4-C5 1°; O1-C2-N10-C11 0°; C2-N10-C11-N12 -180°; hydrogen bond N15-H···O1 2.12 Å	1.0
3	O1-C2-N3-C4 -180°; C2-N3-C4-C5 56°; O1-C2-N10-C11 0°; C2-N10-C11-N12 -179°; hydrogen bond N15-H···O1 2.11 Å	3.2
4	O1-C2-N3-C4 0°; C2-N3-C4-C5 -180°; O1-C2-N10-C11 -180°; C2-N10-C11-N12 0°; hydrogen bond N3-H···N12 1.90 Å	4.7
5	O1-C2-N3-C4 0°; C2-N3-C4-C5 -180°; O1-C2-N10-C11 -1°; C2-N10-C11-N12 -179°; hydrogen bond N15-H···O1 2.12 Å	6.5